**Computed geometry and vibrations (gas phase, Å, at the energy minimum)**

**Nc1ccc([C@H](O)C(=O)CC2CCC2)cc1, C13H17NO2**

33
Nc1ccc([C@H](O)C(=O)CC2CCC2)cc1 C13H17NO2
N -2.1584 -0.5841 3.5206
C -1.5724 -1.0079 2.3271
C -2.2913 -0.9792 1.1314
C -1.6825 -1.3493 -0.0614
C -0.3503 -1.7464 -0.0941
C 0.3422 -2.0861 -1.3948
O 1.1253 -3.2422 -1.2937
C 1.2261 -0.9075 -1.7958
O 2.4295 -1.0631 -1.8426
C 0.5759 0.4146 -2.1079
C 1.1565 1.5436 -1.2758
C 0.8102 1.6294 0.2296
C 0.7614 3.1655 0.0745
C 0.5581 2.9565 -1.4422
C 0.3636 -1.7790 1.1025
C -0.2359 -1.4168 2.2978
H -1.7381 -0.9709 4.3489
H -3.1606 -0.6704 3.5445
H -3.3298 -0.6741 1.1384
H -2.2611 -1.3359 -0.9771
H -0.4181 -2.2089 -2.1755
H 2.0310 -2.9535 -1.4788
H -0.5026 0.3514 -1.9574
H 0.7584 0.6094 -3.1687
H 2.2380 1.5727 -1.4110
H -0.1821 1.2191 0.4249
H 1.5137 1.2018 0.9402
H -0.0082 3.7057 0.6200
H 1.7303 3.6159 0.2833
H -0.5035 2.8967 -1.6869
H 1.0464 3.6407 -2.1331
H 1.3957 -2.1028 1.0944
H 0.3327 -1.4450 3.2186

Vibrational wavenumbers, cm⁻¹: 37, 44, 54, 64, 87, 122, 156, 182, 194, 282, 288, 299, 325, 378, 386, 398, 416, 436, 486, 506, 560, 599, 624, 645, 646, 701, 739, 767, 790, 814, 831, 840, 862, 892, 910, 920, 938, 956, 972, 975, 984, 1032, 1058, 1076, 1091, 1124, 1139, 1148, 1164, 1194, 1199, 1216, 1227, 1255, 1260, 1264, 1271, 1278, 1303, 1307, 1314, 1340, 1355, 1369, 1398, 1434, 1472, 1472, 1481, 1490, 1516, 1557, 1635, 1657, 1674, 1757, 3003, 3033, 3049, 3054, 3069, 3072, 3094, 3112, 3119, 3134, 3163, 3172, 3181, 3194, 3569, 3671, 3687
Zero-point energy: 7.626 eV
Entropy at 298.15 K (vibrations below 60 cm^-1 counted as 60): 518.8 J/(mol K)
Rotational constants (GHz): 0.616, 0.453, 0.306

**O=C(O)C[C@H](CN(B(O)O)C(=O)Nc1ncc[nH]1)c1ccnnn1, C11H14BN7O5**

38
O=C(O)C[C@H](CN(B(O)O)C(=O)Nc1ncc[nH]1)c1ccnnn1 C11H14BN7O5
O -0.9907 -3.6819 -1.6774
C -0.2248 -3.7666 -0.7513
O -0.1598 -4.8473 0.0449
C 0.7738 -2.7185 -0.3487
C 0.5853 -1.4399 -1.1529
C 1.7495 -0.4544 -0.9178
N 1.8677 0.0374 0.4541
B 2.7881 -0.6406 1.3698
O 2.8998 -0.3336 2.6756
O 3.5607 -1.6245 0.8166
C 1.1018 1.0925 0.9136
O 1.0236 1.3855 2.1070
N 0.4459 1.8310 -0.0242
C -0.5647 2.7451 0.2500
N -1.2493 3.3267 -0.7024
C -2.1674 4.1080 -0.0254
C -2.0117 3.9751 1.3222
N -0.9642 3.0919 1.4881
C -0.7555 -0.8109 -0.8738
C -1.5075 -0.1790 -1.8502
C -2.6664 0.4244 -1.4140
N -3.0561 0.3799 -0.1337
N -2.3118 -0.2604 0.7451
N -1.1760 -0.8472 0.3956
H -0.8239 -5.4678 -0.2812
H 1.7744 -3.1251 -0.4994
H 0.6611 -2.5339 0.7184
H 0.6089 -1.6919 -2.2154
H 1.6875 0.3733 -1.6257
H 2.6759 -0.9726 -1.1495
H 2.2470 0.3528 2.8951
H 4.1346 -2.0094 1.4811
H 0.5302 1.6265 -1.0019
H -2.8800 4.7141 -0.5546
H -2.5281 4.4076 2.1576
H -0.5526 2.7230 2.3290
H -1.2024 -0.1571 -2.8867
H -3.3228 0.9678 -2.0777

Vibrational wavenumbers, cm⁻¹: 20, 26, 44, 49, 56, 62, 69, 82, 87, 113, 137, 144, 154, 204, 226, 260, 280, 301, 323, 332, 343, 401, 422, 431, 459, 493, 504, 510, 525, 543, 571, 603, 608, 650, 660, 665, 671, 684, 707, 719, 743, 750, 772, 804, 809, 822, 849, 865, 870, 908, 934, 950, 964, 973, 988, 1004, 1005, 1030, 1036, 1077, 1090, 1099, 1110, 1134, 1144, 1161, 1173, 1182, 1215, 1221, 1248, 1266, 1272, 1306, 1311, 1323, 1336, 1383, 1389, 1418, 1427, 1433, 1440, 1456, 1474, 1496, 1533, 1547, 1578, 1580, 1614, 1642, 1706, 1809, 3052, 3062, 3074, 3126, 3132, 3196, 3214, 3268, 3296, 3612, 3636, 3676, 3771, 3875
Zero-point energy: 7.798 eV
Entropy at 298.15 K (vibrations below 60 cm^-1 counted as 60): 645.5 J/(mol K)
Rotational constants (GHz): 0.354, 0.214, 0.154

**COc1cccc(OCS(C)(=O)=O)c1, C9H12O4S**

26
COc1cccc(OCS(C)(=O)=O)c1 C9H12O4S
C -0.6082 -0.5580 3.2593
O -1.1395 0.7231 2.9677
C -1.0815 1.1327 1.6766
C -1.5823 2.4076 1.4123
C -1.5329 2.9031 0.1203
C -1.0039 2.1456 -0.9208
C -0.5187 0.8806 -0.6357
O 0.0195 0.1865 -1.7054
C -0.0947 -1.2042 -1.7190
S 1.4229 -2.0470 -1.2383
C 2.6310 -1.3062 -2.2857
O 1.2408 -3.4193 -1.6111
O 1.7457 -1.7077 0.1185
C -0.5403 0.3568 0.6534
H -1.1525 -1.3391 2.7261
H 0.4501 -0.6160 3.0023
H -0.7332 -0.6945 4.3277
H -1.9894 2.9874 2.2270
H -1.9191 3.8912 -0.0849
H -0.9702 2.5141 -1.9346
H -0.3011 -1.5261 -2.7388
H -0.8647 -1.5867 -1.0463
H 2.6309 -0.2344 -2.1100
H 2.3987 -1.5436 -3.3199
H 3.5825 -1.7451 -1.9950
H -0.0899 -0.6007 0.8545

Vibrational wavenumbers, cm⁻¹: 29, 39, 67, 98, 144, 170, 191, 214, 237, 251, 287, 295, 337, 353, 449, 456, 464, 492, 534, 542, 572, 632, 694, 702, 729, 787, 793, 862, 886, 928, 962, 972, 984, 1010, 1016, 1076, 1093, 1112, 1167, 1174, 1180, 1206, 1224, 1278, 1313, 1322, 1341, 1356, 1362, 1382, 1455, 1463, 1465, 1472, 1494, 1508, 1517, 1538, 1645, 1658, 3026, 3053, 3064, 3097, 3127, 3164, 3172, 3180, 3194, 3214, 3220, 3244
Zero-point energy: 5.563 eV
Entropy at 298.15 K (vibrations below 60 cm^-1 counted as 60): 490.2 J/(mol K)
Rotational constants (GHz): 1.069, 0.384, 0.304

**CC(=O)OCC(=O)/N=C/[Si](C)(C)C, C8H15NO3Si**

28
CC(=O)OCC(=O)/N=C/[Si](C)(C)C C8H15NO3Si
C -3.8654 3.1052 -1.8682
C -2.5563 2.5430 -1.4138
O -1.8576 1.7823 -2.0312
O -2.2351 2.9951 -0.1811
C -1.0655 2.4033 0.3541
C -1.2752 0.9290 0.6368
O -2.3581 0.4066 0.6947
N -0.0598 0.2688 0.9108
C 0.1805 -0.7999 0.2427
Si 1.7570 -1.7991 0.5440
C 1.2391 -3.5648 0.8476
C 2.7888 -1.6840 -1.0059
C 2.6336 -1.0710 2.0107
H -4.0158 2.8699 -2.9153
H -3.8908 4.1798 -1.7071
H -4.6586 2.6580 -1.2718
H -0.2172 2.5231 -0.3180
H -0.8592 2.9177 1.2895
H -0.5527 -1.1145 -0.5131
H 2.1135 -4.2038 0.9798
H 0.6649 -3.9581 0.0078
H 0.6241 -3.6483 1.7439
H 3.7039 -2.2690 -0.9023
H 2.2463 -2.0650 -1.8719
H 3.0721 -0.6519 -1.2141
H 2.0039 -1.1147 2.8991
H 2.8827 -0.0250 1.8331
H 3.5571 -1.6128 2.2194

Vibrational wavenumbers, cm⁻¹: 14, 18, 50, 61, 74, 93, 101, 118, 134, 154, 164, 173, 188, 191, 234, 255, 291, 300, 322, 396, 486, 561, 601, 625, 637, 681, 706, 707, 714, 731, 761, 792, 864, 866, 871, 887, 899, 974, 1010, 1057, 1073, 1107, 1173, 1274, 1291, 1292, 1298, 1301, 1364, 1402, 1415, 1455, 1458, 1460, 1466, 1468, 1470, 1477, 1481, 1488, 1638, 1784, 1806, 2987, 3030, 3030, 3035, 3068, 3081, 3112, 3113, 3117, 3118, 3119, 3126, 3141, 3145, 3184
Zero-point energy: 6.051 eV
Entropy at 298.15 K (vibrations below 60 cm^-1 counted as 60): 567.6 J/(mol K)
Rotational constants (GHz): 1.560, 0.274, 0.267